**Isomers (computed, gas phase, 298.15 K)**

C7H11NO2 (±0.5 kcal/mol):

| isomer | enthalpy above the lowest of these (kcal/mol) |
| --- | --- |
| C=CN1C[C@@H](OC)CC1=O | 3.8 |
| CCCC(=O)/N=C/C(C)=O | 0.0 |

C5H6N2O2 (±0.19 kcal/mol):

| isomer | enthalpy above the lowest of these (kcal/mol) |
| --- | --- |
| N#C[C@@H]1C(=O)N[C@H]1CO | 0.2 |
| N#C[C@@H]1C(=O)N[C@@H]1CO | 0.0 |

C10H9F3O (±0.2 kcal/mol):

| isomer | enthalpy above the lowest of these (kcal/mol) |
| --- | --- |
| Cc1cccc(/C=C/OC(F)(F)F)c1 | 0.2 |
| Cc1cccc(/C=C\OC(F)(F)F)c1 | 0.0 |

C5H9Cl (±0.3 kcal/mol):

| isomer | enthalpy above the lowest of these (kcal/mol) |
| --- | --- |
| C[C@@H]1C[C@H]1CCl | 0.4 |
| ClCC1CCC1 | 0.0 |